Isomers, calculated (gas phase, 298.15 K, machine-learned potential, ±1.1 kJ/mol)

C6H8N2O3:

isomer,ΔH relative to the lowest isomer listed (kJ/mol)
N#C[C@H]1CCC[C@@H]1O[N+](=O)[O-],0.0
N#C[C@H]1CCC[C@H]1O[N+](=O)[O-],5.6

C12H20BN3O5:

isomer,ΔH relative to the lowest isomer listed (kJ/mol)
CN[C@]1([C@H](CCc2nnco2)C(=O)O)CCC[C@H]1B(O)O,0.0
CN[C@]1([C@@H](CCc2nnco2)C(=O)O)CCC[C@@H]1B(O)O,21.0
CN[C@]1([C@@H](CCc2nnco2)C(=O)O)CCC[C@H]1B(O)O,23.1
CN[C@]1([C@H](CCc2nnco2)C(=O)O)CCC[C@@H]1B(O)O,28.1